Vibrations of C=C(C)COCOCCC, C8H16O2, calculated (gas phase, harmonic)

Frequencies (harmonic, cm-1): 20, 36, 43, 85, 130, 172, 187, 200, 228, 266, 309, 371, 394, 434, 475, 535, 658, 721, 767, 860, 897, 924, 924, 954, 973, 991, 1009, 1061, 1080, 1086, 1110, 1130, 1162, 1183, 1211, 1259, 1280, 1308, 1328, 1334, 1381, 1403, 1415, 1420, 1425, 1443, 1458, 1484, 1487, 1503, 1503, 1512, 1517, 1519, 1530, 1712, 2974, 3000, 3020, 3034, 3038, 3042, 3054, 3071, 3079, 3086, 3102, 3112, 3128, 3134, 3144, 3233
Zero-point energy: 610.4 kJ/mol
Entropy at 298.15 K (vibrations below 60 cm^-1 counted as 60): 459.8 J/(mol K)
Rotational constants (GHz): 2.122, 0.657, 0.542